# Bonds broken and formed, computed (gas phase, 298.15 K, bond dissociation enthalpies in kJ/mol, machine-learned potential, ±2 kJ/mol)

Cc1cccc(CCN)c1 + hydrogen sulfide (S) -> NCCS + toluene (Cc1ccccc1): ΔH 26.2 kJ/mol
  broken: C-C in Cc1cccc(CCN)c1 433.6, S-H in hydrogen sulfide (S) 380.5
  formed: C-S in NCCS 317.5, C-H in toluene (Cc1ccccc1) 470.4